## Molecules in contact, computed (gas phase, best geometry found, against the relaxed molecules far apart, ±0.4 kJ/mol)

| pair | interaction energy (kJ/mol) | closest contact |
| --- | --- | --- |
| C[SiH2][N+](=O)[O-] with CO | -26 | Si···O 2.47 Å |